**Conformers, calculated (isolated molecules, atoms numbered as in the SMILES, hydrogens last, ±0.004 eV)**

CCO[C@H]1N[C@@]2(C=O)N[C@H](C)CC[C@@]2(N)O1:

conformer: shape | energy above the lowest (eV)
1: C1-C2-O3-C4 -177°; C2-O3-C4-N5 174°; N5-C6-C7-O8 147°; C13-C14-N15-H34 56°; hydrogen bond N9-H···O8 2.15 Å | 0.000
2: C1-C2-O3-C4 86°; C2-O3-C4-N5 164°; N5-C6-C7-O8 135°; C13-C14-N15-H34 51°; hydrogen bond N9-H···O8 2.17 Å | 0.043
3: C1-C2-O3-C4 -177°; C2-O3-C4-N5 171°; N5-C6-C7-O8 116°; C13-C14-N15-H34 45°; N5 on C6 axial; C7 on C6 equatorial; C11 on C10 equatorial; N15 on C14 axial; O16 on C14 equatorial | 0.116
4: C1-C2-O3-C4 -86°; C2-O3-C4-N5 168°; N5-C6-C7-O8 -26°; C13-C14-N15-H34 167°; N5 on C6 axial; C7 on C6 equatorial; C11 on C10 equatorial; N15 on C14 axial; O16 on C14 equatorial | 0.132

CCO[C@H]1N[C@H]2CCCCC[C@@H](C(N)=O)[C@]21O:

1: C1-C2-O3-C4 179°; C2-O3-C4-N5 73°; C11-C12-C13-N14 -38°; C12-C13-N14-H37 11°; C12-C16-O17-H39 51°; hydrogen bond O17-H···O15 1.81 Å | 0.000
2: C1-C2-O3-C4 -70°; C2-O3-C4-N5 101°; C11-C12-C13-N14 -38°; C12-C13-N14-H37 10°; C12-C16-O17-H39 50°; hydrogen bond O17-H···O15 1.81 Å | 0.049
3: C1-C2-O3-C4 178°; C2-O3-C4-N5 77°; C11-C12-C13-N14 -153°; C12-C13-N14-H37 -23°; C12-C16-O17-H39 -42°; hydrogen bond N14-H···O3 1.87 Å | 0.067
4: C1-C2-O3-C4 175°; C2-O3-C4-N5 172°; C11-C12-C13-N14 -150°; C12-C13-N14-H37 -172°; C12-C16-O17-H39 179°; hydrogen bond N14-H···O3 1.88 Å | 0.070

CCO[C@H]1N[C@@H]2CCCCC[C@H](C(N)=O)[C@@]21O:

1: C1-C2-O3-C4 81°; C2-O3-C4-N5 76°; C11-C12-C13-N14 151°; C12-C13-N14-H37 166°; C12-C16-O17-H39 -135°; hydrogen bond N14-H···O17 2.28 Å; hydrogen bond O17-H···O3 2.03 Å | 0.000
2: C1-C2-O3-C4 175°; C2-O3-C4-N5 116°; C11-C12-C13-N14 143°; C12-C13-N14-H37 16°; C12-C16-O17-H39 -106°; hydrogen bond O17-H···O3 1.97 Å | 0.046
3: C1-C2-O3-C4 179°; C2-O3-C4-N5 162°; C11-C12-C13-N14 -85°; C12-C13-N14-H37 -27°; C12-C16-O17-H39 -165°; hydrogen bond N14-H···N5 2.01 Å; hydrogen bond O17-H···O3 2.13 Å | 0.102
4: C1-C2-O3-C4 81°; C2-O3-C4-N5 92°; C11-C12-C13-N14 -22°; C12-C13-N14-H37 172°; C12-C16-O17-H39 -146°; hydrogen bond O17-H···O3 1.94 Å | 0.146